## Reaction enthalpies from bond strengths, computed (gas phase, 298.15 K, bond dissociation enthalpies in kJ/mol, ±2 kJ/mol)

COCC=CCO + CCl (chloromethane) → COC (dimethyl ether) + OCC=CCCl: ΔH 4 kJ/mol
  broken: O-C in COCC=CCO 294, C-Cl in CCl (chloromethane) 350
  formed: O-C in COC (dimethyl ether) 349, C-Cl in OCC=CCCl 291

NC(=O)C=CCO + CCl (chloromethane) → CC(=O)C=CCO + NCl: ΔH 154 kJ/mol
  broken: C-N in NC(=O)C=CCO 412, C-Cl in CCl (chloromethane) 350
  formed: C-C in CC(=O)C=CCO 352, N-Cl in NCl 256

C#CCC=CCOO + Cl (hydrogen chloride) → C#CCl (chloroacetylene) + CC=CCOO: ΔH 67 kJ/mol
  broken: C-C in C#CCC=CCOO 461, Cl-H in Cl (hydrogen chloride) 431
  formed: C-Cl in C#CCl (chloroacetylene) 459, C-H in CC=CCOO 366